# Computed geometry (isolated molecules, Å, at the energy minimum)

## NCO/N=C(\OC(F)F)c1nnn[nH]1, C4H6F2N6O2

20
NCO/N=C(\OC(F)F)c1nnn[nH]1 C4H6F2N6O2
N 1.2379 2.5753 -0.2806
C 0.3087 1.6733 -0.0577
C 2.7135 0.3009 0.7887
H -1.6090 -2.9063 -1.9557
F 3.7137 -0.5716 0.8309
O -0.3863 -1.8066 0.1497
N -0.6781 3.6121 -0.1461
H -1.7867 1.9090 0.1901
H -2.3506 -2.0275 0.7269
N -0.6055 -0.4603 0.0339
O 1.6957 -0.3446 0.0922
C -1.6603 -2.4864 0.0230
H -2.4595 -1.5502 -1.5794
N -0.8733 2.2977 0.0308
C 0.4730 0.2262 0.0561
H -1.4213 -3.4993 0.3311
N 0.5869 3.7696 -0.3297
F 2.3018 0.5411 2.0461
N -2.2242 -2.4836 -1.2764
H 3.0235 1.2310 0.3264

Rotational constants (GHz): 0.746, 0.538, 0.337

## Cc1cnc(C(C)(C)C)c(N(C)c2ncc(N(C)CCO)[nH]2)c1, C17H27N5O

50
Cc1cnc(C(C)(C)C)c(N(C)c2ncc(N(C)CCO)[nH]2)c1 C17H27N5O
H 4.1751 1.6092 -2.5505
H -2.7072 3.5767 1.6689
H 3.0062 -1.5141 -3.7027
H -1.2638 2.6823 2.1406
C 3.3776 0.6591 0.0924
H -1.7012 1.6641 -1.4207
H 4.2523 0.3752 -3.8209
H -0.8311 -4.1587 2.3024
C -0.5483 -1.4993 1.4641
H -0.5771 -4.2659 0.5649
H 3.4248 -2.0283 -2.0562
H -0.5620 2.3340 -0.2342
C -2.7593 -1.9515 0.7982
H -4.1884 2.8437 -0.0201
C -1.6092 2.2794 -0.5234
H -2.8616 2.1568 2.7032
C 0.5117 0.9478 3.0337
C -2.3091 2.5798 1.8629
N 1.2943 0.3250 -0.4884
C -2.0915 0.2623 0.8759
O 0.3780 -0.9607 -2.9744
N 2.5981 0.8764 1.2217
H 0.4689 0.1181 -1.0297
H 4.9848 0.0605 -2.2390
C 4.1425 0.5415 -2.7513
H 1.1762 -2.8519 -2.9611
H 0.4430 -1.8013 1.7861
C -1.2692 -3.9213 1.3336
N 2.8565 0.0112 -2.3205
H -1.9447 3.2871 -0.7733
C 1.3680 0.6616 0.8275
H 1.1048 -2.0534 -1.3895
H -3.5727 -2.6359 0.5839
N 0.2275 0.7961 1.6086
H 1.1747 1.7965 3.1738
C 1.3098 -1.8978 -2.4512
C -0.8168 -0.1436 1.3121
N -3.0338 -0.6580 0.6382
H -2.1931 -4.4868 1.2302
C -2.4797 1.7171 0.6077
H 4.4454 0.7817 0.1221
H 0.8955 -0.1799 -3.2087
H -0.4278 1.1210 3.5512
H -4.1210 1.2233 -0.7344
H 0.9986 0.0612 3.4499
C 2.5946 0.3082 -0.9681
C 2.7362 -1.4140 -2.6503
H -4.6085 1.4159 0.9415
C -1.5264 -2.4493 1.2023
C -3.9417 1.7987 0.1711

Rotational constants (GHz): 0.356, 0.194, 0.175

## COc1ccc2cccc(OC(C)=O)c2c1, C13H12O3

28
COc1ccc2cccc(OC(C)=O)c2c1 C13H12O3
H 1.6062 -2.6246 2.8299
H -4.2193 2.1086 -0.1725
H -2.4686 2.3517 -0.3730
C -0.6975 -1.2416 2.5849
O 1.9181 1.8318 -0.8537
O 1.1562 -0.0977 -1.7479
H -2.6242 -0.4283 3.0351
H 3.4127 -2.7524 1.1517
C 1.5230 -2.0943 1.8906
C -1.9389 0.1916 1.0940
C -0.9430 0.1305 0.1523
H 3.1885 -1.5128 -1.0069
C 1.5010 1.2207 -1.7953
C -3.2594 1.6097 -0.2493
H -3.2639 0.9372 -1.1091
H 1.7284 1.1219 -3.9140
C 1.2628 1.7648 -3.1712
O -3.0944 0.8895 0.9568
C 0.2243 -0.6306 0.4171
C 1.2871 -0.7280 -0.5096
C 2.4075 -1.4700 -0.2616
H -0.6044 -1.7718 3.5231
C -1.8144 -0.5032 2.3238
H 1.6596 2.7713 -3.2333
C 2.5267 -2.1656 0.9584
H -1.0266 0.6455 -0.7909
C 0.3598 -1.3309 1.6409
H 0.1924 1.7770 -3.3704

Rotational constants (GHz): 0.640, 0.515, 0.305

## C=CC[C@@H](F)C[C@@H]1CO1, C7H11FO

20
C=CC[C@@H](F)C[C@@H]1CO1 C7H11FO
H -1.8343 0.0496 2.3864
C -1.5985 0.5852 0.2670
H 1.2923 -0.1542 -2.3469
C 0.5927 1.1504 -0.8372
H 2.3058 -2.4683 0.9459
C -2.3089 0.0242 1.4131
H 0.2914 0.7069 1.2317
F -0.0993 1.8383 -1.8402
H 0.5449 -2.3687 0.3755
H 1.5284 1.6928 -0.6841
H -3.3901 -0.0125 1.4109
C 1.5576 -1.9908 0.3294
H 2.8871 -0.5911 -0.4718
C 1.8673 -0.9622 -0.4581
C -0.2441 1.2111 0.4262
C 0.8845 -0.2531 -1.3395
H -2.1891 0.9370 -0.5708
H -0.0438 -0.8190 -1.4039
H -0.3690 2.2592 0.7049
O -1.6749 -0.8349 0.4616

Rotational constants (GHz): 1.809, 1.425, 0.911

## N/C=C/C(=O)Cc1ccccc1, C10H11NO

23
N/C=C/C(=O)Cc1ccccc1 C10H11NO
C 1.8740 2.1587 0.4452
N -0.8095 -3.8119 1.1934
H 0.1616 0.4824 -2.5772
H 3.6431 2.2063 -0.7745
C 2.6026 1.9196 -0.7169
C 0.5357 1.7955 0.5176
H 2.5405 1.1281 -2.7108
H -2.1684 1.6454 -0.2133
C 1.9836 1.3142 -1.8032
H -0.7373 -4.3657 2.0242
H -0.0298 1.9784 1.4225
C -0.0958 1.1889 -0.5703
C -1.1483 -1.5642 0.3732
C -1.5460 0.7887 -0.4650
C 0.6420 0.9497 -1.7269
H -1.8829 0.3764 -1.4176
H 2.3498 2.6284 1.2946
H -0.1592 -4.0337 0.4620
H -0.6177 -1.7294 -0.5559
H -1.8002 -2.3033 2.2136
O -2.3344 0.0322 1.6559
C -1.2639 -2.5337 1.3014
C -1.7396 -0.2510 0.6280

Rotational constants (GHz): 1.586, 0.517, 0.467

## N/C=C\C(=O)Cc1ccccc1, C10H11NO

23
N/C=C\C(=O)Cc1ccccc1 C10H11NO
H -0.9851 -2.3666 -0.9307
H 0.1982 0.2242 2.2555
C -0.9940 1.3177 -0.1993
H 0.0247 3.6280 -0.3883
H 0.8324 -3.9298 -0.3437
C -0.3265 -2.1407 -0.1018
H -0.6699 0.5388 -2.2142
C -1.6093 0.0087 0.2636
C 1.5441 -2.7390 1.2939
N 0.3268 3.6153 -1.3531
H -2.2302 0.2288 1.1306
H 2.0151 -1.3416 2.8554
C -0.5363 1.3888 -1.5640
C 1.3600 -1.5693 2.0261
H 0.7901 4.3950 -1.7729
H 0.4222 2.5126 -3.0839
C 0.0853 2.4986 -2.0554
H -2.2336 -0.4113 -0.5249
C 0.3366 -0.6911 1.6947
O -0.8697 2.2485 0.6034
H 2.3400 -3.4226 1.5528
C -0.5191 -0.9699 0.6272
C 0.6981 -3.0229 0.2292

Rotational constants (GHz): 1.979, 0.496, 0.485